# Length of the C:N bond by substituent, computed (isolated molecules)

substituent: molecule, length of the C:N bond (Å)
dimethylamino: CCc1cc(N(C)C)on1, 1.308
ethyl: CCc1cc(CC)on1, 1.308
isopropyl: CCc1cc(C(C)C)on1, 1.308
acetamido: CCc1cc(NC(C)=O)on1, 1.308
methyl: CCc1cc(C)on1, 1.308
mercapto: CCc1cc(S)on1, 1.308
cyclopropyl: CCc1cc(C2CC2)on1, 1.308
tert-butyl: CCc1cc(C(C)(C)C)on1, 1.308
methoxy: CCc1cc(OC)on1, 1.308
benzyl: CCc1cc(Cc2ccccc2)on1, 1.308
amino: CCc1cc(N)on1, 1.308
hydroxymethyl: CCc1cc(CO)on1, 1.308
aminomethyl: CCc1cc(CN)on1, 1.308
acetoxy: CCc1cc(OC(C)=O)on1, 1.308
H: CCc1ccon1, 1.309
methylthio: CCc1cc(SC)on1, 1.309
trifluoromethyl: CCc1cc(C(F)(F)F)on1, 1.309
vinyl: C=Cc1cc(CC)no1, 1.309
phenyl: CCc1cc(-c2ccccc2)on1, 1.310
hydroxy: CCc1cc(O)on1, 1.310
chloro: CCc1cc(Cl)on1, 1.310
bromo: CCc1cc(Br)on1, 1.310
ethynyl: C#Cc1cc(CC)no1, 1.310
methylsulfonyl: CCc1cc(S(C)(=O)=O)on1, 1.310
cyano: CCc1cc(C#N)on1, 1.310
fluoro: CCc1cc(F)on1, 1.310
carbamoyl: CCc1cc(C(N)=O)on1, 1.311
methoxycarbonyl: CCc1cc(C(=O)OC)on1, 1.312
carboxy: CCc1cc(C(=O)O)on1, 1.312
acetyl: CCc1cc(C(C)=O)on1, 1.313
nitro: CCc1cc([N+](=O)[O-])on1, 1.313
formyl: CCc1cc(C=O)on1, 1.314